**Computed conformers (gas phase, atoms numbered as in the SMILES, hydrogens last, from a machine-learned potential, ±0.004 eV)**

**C=C[C@@H](O/C=C\c1ccccc1)C(=C)C**

| conformer | shape | relative energy (eV) |
| --- | --- | --- |
| 1 | C1-C2-C3-O4 4°; C2-C3-O4-C5 -169°; C3-O4-C5-C6 -169°; C5-C6-C7-C8 -176°; C2-C3-C13-C14 111° | 0.000 |
| 2 | C1-C2-C3-O4 -7°; C2-C3-O4-C5 -77°; C3-O4-C5-C6 164°; C5-C6-C7-C8 2°; C2-C3-C13-C14 106° | 0.019 |
| 3 | C1-C2-C3-O4 -6°; C2-C3-O4-C5 -78°; C3-O4-C5-C6 168°; C5-C6-C7-C8 179°; C2-C3-C13-C14 107° | 0.020 |
| 4 | C1-C2-C3-O4 128°; C2-C3-O4-C5 -164°; C3-O4-C5-C6 -170°; C5-C6-C7-C8 -4°; C2-C3-C13-C14 -106° | 0.036 |

**CC(=O)C[C@@H](CN)CC(=O)O**

| conformer | shape | relative energy (eV) |
| --- | --- | --- |
| 1 | C1-C2-C4-C5 95°; C2-C4-C5-C6 51°; C4-C5-C6-N7 55°; C5-C6-N7-H20 -80°; C4-C5-C8-C9 -41°; hydrogen bond O11-H···N7 1.72 Å | 0.000 |
| 2 | C1-C2-C4-C5 123°; C2-C4-C5-C6 -71°; C4-C5-C6-N7 59°; C5-C6-N7-H20 72°; C4-C5-C8-C9 59°; hydrogen bond O11-H···O3 1.77 Å | 0.034 |
| 3 | C1-C2-C4-C5 -149°; C2-C4-C5-C6 80°; C4-C5-C6-N7 -49°; C5-C6-N7-H20 -62°; C4-C5-C8-C9 67° | 0.036 |
| 4 | C1-C2-C4-C5 172°; C2-C4-C5-C6 171°; C4-C5-C6-N7 67°; C5-C6-N7-H20 81°; C4-C5-C8-C9 -173° | 0.041 |
| 5 | C1-C2-C4-C5 162°; C2-C4-C5-C6 173°; C4-C5-C6-N7 -63°; C5-C6-N7-H20 172°; C4-C5-C8-C9 -58° | 0.048 |

**CP(C)CC(=O)/C=C(/O)Cl**

| conformer | shape | relative energy (eV) |
| --- | --- | --- |
| 1 | C1-P2-C4-C5 54°; P2-C4-C5-O6 -84°; C4-C5-C7-C8 -180°; C7-C8-O9-H20 179° | 0.000 |
| 2 | C1-P2-C4-C5 170°; P2-C4-C5-O6 -103°; C4-C5-C7-C8 179°; C7-C8-O9-H20 180° | 0.008 |